Conformers, computed (isolated molecules, atoms numbered as in the SMILES, hydrogens last, ±0.1 kcal/mol)

O=[N+]([O-])[C@]1(SC[C@]2(Cl)C[C@@H]2O)[C@@H](C(F)F)[C@H]1/C=N\O:

conformer: shape, energy above the lowest (kcal/mol)
1: O1-N2-C4-S5 -4°; N2-C4-S5-C6 81°; C4-S5-C6-C7 -151°; S5-C6-C7-Cl8 -58°; C9-C10-O11-H25 -137°; hydrogen bond O11-H···O1 2.10 Å, 0.00
2: O1-N2-C4-S5 -11°; N2-C4-S5-C6 74°; C4-S5-C6-C7 166°; S5-C6-C7-Cl8 -69°; C9-C10-O11-H25 -145°, 0.94
3: O1-N2-C4-S5 8°; N2-C4-S5-C6 -71°; C4-S5-C6-C7 -159°; S5-C6-C7-Cl8 74°; C9-C10-O11-H25 72°, 1.87

O=[N+]([O-])[C@]12C[C@H](CCCc3nnc[nH]3)CN[C@H]1CNCO2:

1: O1-N2-C4-C5 -97°; C5-C6-C7-C8 152°; C6-C7-C8-C9 -55°; C7-C8-C9-C10 -46°; C8-C9-C10-N11 -81°; N2 on C4 equatorial; O21 on C4 axial; C7 on C6 equatorial; C18 on C17 equatorial; N2 on C4 axial; C5 on C4 equatorial; N16 on C17 axial, 0.00
2: O1-N2-C4-C5 -107°; C5-C6-C7-C8 -180°; C6-C7-C8-C9 -61°; C7-C8-C9-C10 180°; C8-C9-C10-N11 -32°; N2 on C4 equatorial; O21 on C4 axial; C7 on C6 equatorial; C18 on C17 equatorial; N2 on C4 axial; C5 on C4 equatorial; N16 on C17 axial, 0.58
3: O1-N2-C4-C5 -98°; C5-C6-C7-C8 176°; C6-C7-C8-C9 -171°; C7-C8-C9-C10 65°; C8-C9-C10-N11 -107°; N2 on C4 equatorial; O21 on C4 axial; C7 on C6 equatorial; C18 on C17 equatorial; N2 on C4 axial; C5 on C4 equatorial; N16 on C17 axial, 0.62
4: O1-N2-C4-C5 -100°; C5-C6-C7-C8 65°; C6-C7-C8-C9 -180°; C7-C8-C9-C10 69°; C8-C9-C10-N11 16°; N2 on C4 equatorial; O21 on C4 axial; C7 on C6 equatorial; C18 on C17 equatorial; N2 on C4 axial; C5 on C4 equatorial; N16 on C17 axial, 1.84
5: O1-N2-C4-C5 73°; C5-C6-C7-C8 140°; C6-C7-C8-C9 60°; C7-C8-C9-C10 176°; C8-C9-C10-N11 -20°; N2 on C4 equatorial; O21 on C4 axial; C7 on C6 equatorial; C18 on C17 equatorial; N2 on C4 axial; C5 on C4 equatorial; N16 on C17 axial, 2.79

O=[N+]([O-])[C@]12C[C@H](CCCc3nnc[nH]3)CN[C@@H]1CNCO2:

1: O1-N2-C4-C5 -74°; C5-C6-C7-C8 66°; C6-C7-C8-C9 -102°; C7-C8-C9-C10 -64°; C8-C9-C10-N11 -58°; hydrogen bond N14-H···O1 2.14 Å, 0.00
2: O1-N2-C4-C5 -76°; C5-C6-C7-C8 42°; C6-C7-C8-C9 -165°; C7-C8-C9-C10 159°; C8-C9-C10-N11 116°; hydrogen bond N14-H···O1 2.15 Å, 1.81
3: O1-N2-C4-C5 119°; C5-C6-C7-C8 161°; C6-C7-C8-C9 -178°; C7-C8-C9-C10 179°; C8-C9-C10-N11 -78°, 2.82
4: O1-N2-C4-C5 109°; C5-C6-C7-C8 168°; C6-C7-C8-C9 156°; C7-C8-C9-C10 -66°; C8-C9-C10-N11 -19°, 3.30
5: O1-N2-C4-C5 -65°; C5-C6-C7-C8 175°; C6-C7-C8-C9 -50°; C7-C8-C9-C10 -60°; C8-C9-C10-N11 -21°, 3.62